Calculated positions (Å), relaxed molecules. Atoms in the order of the SMILES, hydrogens last

CC(=O)O[C@H](CCO)c1ccc(C(F)(F)F)cc1

{"atoms": ["C", "C", "O", "O", "C", "C", "C", "O", "C", "C", "C", "C", "C", "F", "F", "F", "C", "C", "H", "H", "H", "H", "H", "H", "H", "H", "H", "H", "H", "H", "H"],
 "positions": [[2.994, -0.402, 2.658], [2.667, -0.238, 1.205], [3.436, -0.444, 0.296], [1.396, 0.156, 1.043], [0.897, 0.267, -0.311], [0.97, 1.717, -0.765], [2.386, 2.263, -0.855], [3.186, 1.538, -1.766], [-0.517, -0.244, -0.316], [-1.003, -0.901, -1.442], [-2.324, -1.329, -1.498], [-3.164, -1.099, -0.418], [-4.582, -1.586, -0.432], [-4.993, -1.911, -1.66], [-5.427, -0.664, 0.042], [-4.735, -2.677, 0.335], [-2.688, -0.446, 0.716], [-1.371, -0.018, 0.765], [2.446, -1.257, 3.049], [2.678, 0.477, 3.213], [4.059, -0.566, 2.773], [1.517, -0.355, -0.954], [0.505, 1.776, -1.751], [0.376, 2.329, -0.082], [2.347, 3.289, -1.217], [2.849, 2.286, 0.136], [3.483, 0.744, -1.309], [-0.345, -1.081, -2.283], [-2.696, -1.837, -2.375], [-3.348, -0.271, 1.554], [-0.997, 0.484, 1.645]]}

Double bond: C2=O3
Aromatic bonds: C9:C10, C9:C18, C10:C11, C11:C12, C12:C17, C17:C18

OB(O)/C=C/Cl

{"atoms": ["O", "B", "O", "C", "C", "Cl", "H", "H", "H", "H"],
 "positions": [[0.562, -1.479, -0.294], [0.273, -0.211, -0.718], [0.48, 0.242, -1.989], [-0.331, 0.79, 0.304], [-0.577, 0.416, 1.559], [-1.248, 1.47, 2.751], [0.927, -2.061, -0.96], [0.855, -0.395, -2.597], [-0.561, 1.805, 0.007], [-0.379, -0.575, 1.936]]}

Double bond: C4=C5

COCC(=S)C1CCC1

{"atoms": ["C", "O", "C", "C", "S", "C", "C", "C", "C", "H", "H", "H", "H", "H", "H", "H", "H", "H", "H", "H", "H"],
 "positions": [[-2.267, 0.673, 2.186], [-1.635, 0.326, 0.975], [-0.956, 1.43, 0.423], [-0.232, 1.027, -0.837], [0.052, 2.123, -1.998], [0.253, -0.38, -0.867], [1.208, -0.881, -1.962], [1.933, -1.709, -0.876], [1.321, -0.778, 0.192], [-2.78, -0.214, 2.547], [-1.534, 0.998, 2.932], [-2.994, 1.475, 2.036], [-1.643, 2.253, 0.207], [-0.201, 1.801, 1.132], [-0.608, -1.042, -0.754], [1.828, -0.067, -2.331], [0.771, -1.409, -2.806], [3.018, -1.767, -0.928], [1.524, -2.715, -0.8], [1.981, 0.064, 0.405], [0.962, -1.21, 1.123]]}

Double bond: C4=S5

O=C1OC[C@H](F)[C@H]1OC(F)(F)F

{"atoms": ["O", "C", "O", "C", "C", "F", "C", "O", "C", "F", "F", "F", "H", "H", "H", "H"],
 "positions": [[-2.687, -0.689, -0.057], [-1.686, -0.211, 0.373], [-1.507, 0.131, 1.67], [-0.179, 0.634, 1.887], [0.319, 1.068, 0.523], [-0.15, 2.341, 0.252], [-0.405, 0.112, -0.404], [0.306, -1.123, -0.511], [1.056, -1.254, -1.624], [1.963, -0.276, -1.735], [0.322, -1.224, -2.733], [1.684, -2.407, -1.557], [0.439, -0.161, 2.299], [-0.242, 1.466, 2.58], [1.4, 1.058, 0.415], [-0.631, 0.538, -1.377]]}

Double bond: O1=C2

CC#C/C=C\C=C\CO

{"atoms": ["C", "C", "C", "C", "C", "C", "C", "C", "O", "H", "H", "H", "H", "H", "H", "H", "H", "H", "H"],
 "positions": [[0.762, -3.597, -1.537], [0.377, -2.204, -1.735], [0.057, -1.05, -1.902], [-0.325, 0.3, -2.138], [-0.397, 1.247, -1.18], [-0.099, 1.021, 0.218], [-0.173, 1.978, 1.155], [0.122, 1.74, 2.598], [-1.0, 2.027, 3.425], [-0.054, -4.162, -1.089], [1.016, -4.063, -2.487], [1.626, -3.67, -0.879], [-0.568, 0.564, -3.159], [-0.699, 2.246, -1.468], [0.207, 0.018, 0.501], [-0.488, 2.98, 0.882], [0.466, 0.712, 2.743], [0.908, 2.41, 2.946], [-1.735, 1.499, 3.106]]}

Double bonds: C4=C5, C6=C7
Triple bond: C2#C3

COC/C=C(/C)B(O)O

{"atoms": ["C", "O", "C", "C", "C", "C", "B", "O", "O", "H", "H", "H", "H", "H", "H", "H", "H", "H", "H", "H"],
 "positions": [[-0.421, 0.906, 2.481], [0.138, -0.309, 2.016], [1.255, -0.101, 1.15], [0.904, 0.566, -0.157], [0.097, 0.056, -1.102], [-0.128, 0.821, -2.378], [-0.617, -1.348, -0.987], [-0.947, -1.955, -2.166], [-0.93, -1.975, 0.173], [0.33, 1.483, 3.025], [-0.807, 1.507, 1.656], [-1.233, 0.646, 3.153], [2.006, 0.49, 1.681], [1.664, -1.096, 0.982], [1.369, 1.532, -0.337], [-1.188, 1.031, -2.528], [0.418, 1.764, -2.381], [0.189, 0.225, -3.234], [-1.387, -2.792, -2.006], [-0.711, -1.45, 0.959]]}

Double bond: C4=C5

C#C/C=C(\C)P(C)C

{"atoms": ["C", "C", "C", "C", "C", "P", "C", "C", "H", "H", "H", "H", "H", "H", "H", "H", "H", "H", "H"],
 "positions": [[-3.139, -2.104, 1.496], [-2.207, -1.335, 1.467], [-1.112, -0.422, 1.461], [-0.297, -0.22, 0.407], [-0.451, -0.97, -0.882], [1.017, 1.033, 0.641], [0.552, 2.242, -0.667], [2.419, 0.221, -0.229], [-3.957, -2.781, 1.523], [-0.939, 0.131, 2.377], [-1.389, -1.522, -0.904], [-0.424, -0.295, -1.738], [0.366, -1.682, -1.008], [1.336, 2.996, -0.729], [-0.376, 2.74, -0.39], [0.435, 1.781, -1.647], [2.174, -0.063, -1.252], [3.259, 0.915, -0.25], [2.73, -0.665, 0.325]]}

Double bond: C3=C4
Triple bond: C1#C2

COC(=C=O)CCCO

{"atoms": ["C", "O", "C", "C", "O", "C", "C", "C", "O", "H", "H", "H", "H", "H", "H", "H", "H", "H", "H"],
 "positions": [[-2.093, 0.868, -1.127], [-1.187, 0.651, -0.06], [-0.803, -0.671, 0.098], [-1.339, -1.656, -0.601], [-1.783, -2.561, -1.2], [0.259, -0.904, 1.126], [1.68, -0.576, 0.657], [1.812, 0.787, -0.006], [1.326, 1.84, 0.807], [-2.302, 1.932, -1.151], [-1.651, 0.556, -2.076], [-3.022, 0.317, -0.961], [0.003, -0.286, 1.99], [0.215, -1.94, 1.46], [2.015, -1.338, -0.051], [2.343, -0.617, 1.524], [1.298, 0.781, -0.971], [2.864, 0.999, -0.194], [0.368, 1.819, 0.735]]}

Double bonds: C3=C4, C4=O5